Proton affinities (computed, isolated molecules, 298.15 K, ±2 kJ/mol):

CC(=O)Oc1cc(C(F)(F)F)n[nH]1

| ion formed | atom | proton affinity (kJ/mol) |
| --- | --- | --- |
| CC(=O)Oc1cc(C(F)(F)F)[nH+][nH]1 | N | 875.1 |
| CC(=[OH+])Oc1cc(C(F)(F)F)n[nH]1 | O | 752.1 |

C1Nc2n[nH]nc2CS1

| ion formed | atom | proton affinity (kJ/mol) |
| --- | --- | --- |
| C1Nc2[nH+][nH]nc2CS1 | N | 878.6 |
| C1[NH2+]c2n[nH]nc2CS1 | N | 877.1 |
| C1Nc2n[nH][nH+]c2CS1 | N | 863.9 |
| C1Nc2n[nH]nc2C[SH+]1 | S | 831.7 |

O=C(CS)NCCc1ccccc1

| ion formed | atom | proton affinity (kJ/mol) |
| --- | --- | --- |
| [OH+]=C(CS)NCCc1ccccc1 | O | 899.7 |
| O=C(C[SH2+])NCCc1ccccc1 | S | 806.4 |

O=C(O)C1CC(c2ccccc2)CCC1=O

| ion formed | atom | proton affinity (kJ/mol) |
| --- | --- | --- |
| O=C(O)C1CC(c2ccccc2)CCC1=[OH+] | O | 878.2 |